Enthalpies of isomers, calculated (isolated molecules, 298.15 K):

C13H16FN5Si (±1.3 kJ/mol)

isomer	enthalpy above the lowest of these (kJ/mol)
C[Si](C)(C)c1nncc(/N=C(/F)c2cccnc2)c1N	10
C[Si](C)(C)c1nncc(/N=C(\F)c2cccnc2)c1N	0

C12H14N10O2 (±4 kJ/mol)

isomer	enthalpy above the lowest of these (kJ/mol)
CC(=O)/C(=C(/C=N/O)n1nnnc1C(C)(C)C)n1nnnc1C#N	305
C=Cn1nnc(N[C@H](c2ncco2)[C@H](NC(C)=O)n2cnnc2)n1	0

C12H20 (±0.9 kJ/mol)

isomer	enthalpy above the lowest of these (kJ/mol)
C=C[C@H]1CC[C@H]2[C@H](CC[C@H]2C)C1	8
C=C[C@H]1CC[C@@H]2[C@H](CC[C@H]2C)C1	7
C=C[C@H]1CC[C@H]2[C@H](CC[C@@H]2C)C1	7
C=C[C@H]1CC[C@H]2[C@@H](CC[C@@H]2C)C1	0

C5H10BrNO (±1.5 kJ/mol)

isomer	enthalpy above the lowest of these (kJ/mol)
N[C@H](Br)CC[C@H]1CO1	184
C/N=C(\Br)CCOC	175
CC/C(=N\CBr)OC	135
NC[C@H](Br)CCC=O	104
CC(=O)C[C@H](N)CBr	75
CC(=O)NCCCBr	28
NC(=O)CCCCBr	15
C[C@H](Br)CCC(N)=O	0

C14H20Cl2O4S (±1.3 kJ/mol)

isomer	enthalpy above the lowest of these (kJ/mol)
COC(=O)[C@]1(Cl)CS[C@H]2OC[C@H](Cl)C[C@]23[C@@H]1CCO[C@H]3C	31
COC(=O)[C@]1(Cl)CS[C@H]2OC[C@H](Cl)C[C@@]23[C@@H](C)OCC[C@H]31	21
COC(=O)[C@]1(Cl)CS[C@H]2OC[C@H](Cl)C[C@@]23[C@@H]1CCO[C@H]3C	12
COC(=O)[C@]1(Cl)CS[C@H]2OC[C@H](Cl)C[C@]23[C@@H](C)OCC[C@H]31	0

C8H16N2O4 (±1 kJ/mol)

isomer	enthalpy above the lowest of these (kJ/mol)
CO[C@]1(C(N)=O)CC[C@@]1(CCO)NO	1
CO[C@]1(C(N)=O)CC[C@]1(CCO)NO	0

C8H12ClNO (±0.9 kJ/mol)

isomer	enthalpy above the lowest of these (kJ/mol)
O=C1N[C@H](CCl)[C@@H]1C1CCC1	4
O=C1N[C@H](CCl)[C@H]1C1CCC1	0

C4H10O3Si (±1.5 kJ/mol)

isomer	enthalpy above the lowest of these (kJ/mol)
COCC(=O)[C@H](O)[SiH3]	350
O=CC[C@H](O)[C@H](O)[SiH3]	316
OCCO[SiH2][C@H]1CO1	306
CO[C@H](O)C(=O)C[SiH3]	297
O=C(CCO)[C@H](O)[SiH3]	296
CC(=O)CC(O)(O)[SiH3]	265
COC(=O)C[C@H](O)[SiH3]	264
COCC[SiH2]C(=O)O	254
CCOC(=O)OC[SiH3]	249
O=C(C[SiH3])CC(O)O	238
CO[SiH2]CCC(=O)O	100
CC(=O)CCO[SiH2]O	0